**Geometry and vibrations, calculated (isolated molecules, Å, at the energy minimum)**

NC(=O)[C@H]1CC[C@H](C(=O)O)C1, C7H11NO3

22
NC(=O)[C@H]1CC[C@H](C(=O)O)C1
N 1.253 0.515 -3.042
C 1.432 0.135 -1.749
O 2.444 -0.431 -1.377
C 0.255 0.389 -0.830
C -0.517 -0.941 -0.605
C -0.175 -1.358 0.825
C -0.051 -0.017 1.567
C -1.424 0.536 1.834
O -2.004 1.348 1.156
O -1.985 -0.016 2.931
C 0.720 0.843 0.568
H 2.006 0.370 -3.689
H 0.466 1.067 -3.320
H -0.411 1.130 -1.271
H -1.586 -0.755 -0.700
H -0.244 -1.704 -1.332
H 0.799 -1.846 0.848
H -0.909 -2.029 1.268
H 0.461 -0.132 2.521
H -2.869 0.366 3.005
H 1.781 0.622 0.669
H 0.560 1.908 0.724

Harmonic vibrations (cm^-1): 28, 38, 45, 119, 187, 194, 245, 280, 321, 343, 454, 555, 583, 590, 613, 649, 715, 755, 774, 793, 849, 874, 931, 956, 970, 1001, 1051, 1078, 1089, 1102, 1165, 1188, 1197, 1229, 1268, 1284, 1297, 1317, 1328, 1350, 1361, 1428, 1438, 1484, 1496, 1507, 1626, 1760, 1804, 3064, 3066, 3075, 3084, 3101, 3112, 3125, 3135, 3610, 3753, 3772
Zero-point energy: 482 kJ/mol
Entropy at 298.15 K (vibrations below 60 cm^-1 counted as 60): 432.9 J/(mol K)
Rotational constants (GHz): 2.692, 0.631, 0.596

NC(=O)[C@H]1CC[C@H](C(F)(F)F)C1, C7H10F3NO

22
NC(=O)[C@H]1CC[C@H](C(F)(F)F)C1
N 0.732 3.000 -1.151
C 0.095 1.800 -1.145
O -0.311 1.277 -2.166
C -0.036 1.132 0.210
C -1.451 0.532 0.399
C -1.242 -0.954 0.708
C 0.044 -1.276 -0.047
C 0.662 -2.590 0.336
F 1.801 -2.816 -0.334
F 0.962 -2.653 1.643
F -0.158 -3.617 0.076
C 0.934 -0.075 0.265
H 1.083 3.415 -0.311
H 0.900 3.448 -2.033
H 0.204 1.844 0.998
H -2.008 1.044 1.181
H -2.000 0.636 -0.535
H -2.083 -1.571 0.400
H -1.079 -1.109 1.776
H -0.154 -1.316 -1.119
H 1.334 -0.176 1.274
H 1.771 0.024 -0.424

Harmonic vibrations (cm^-1): 18, 32, 70, 113, 147, 166, 220, 278, 301, 327, 395, 412, 478, 571, 574, 589, 605, 656, 711, 776, 790, 842, 878, 942, 960, 974, 996, 1019, 1084, 1108, 1126, 1144, 1180, 1207, 1228, 1269, 1276, 1287, 1302, 1309, 1348, 1356, 1360, 1432, 1442, 1493, 1498, 1518, 1628, 1761, 3055, 3060, 3072, 3076, 3084, 3121, 3123, 3133, 3610, 3754
Zero-point energy: 456 kJ/mol
Entropy at 298.15 K (vibrations below 60 cm^-1 counted as 60): 448.5 J/(mol K)
Rotational constants (GHz): 1.891, 0.511, 0.482

NC(=O)[C@H]1CC[C@@H](C=O)C1, C7H11NO2

21
NC(=O)[C@H]1CC[C@@H](C=O)C1
N 2.317 -0.652 0.479
C 1.518 -0.316 1.522
O 1.938 -0.201 2.661
C 0.062 -0.055 1.181
C -0.130 1.297 0.466
C -1.407 1.108 -0.348
C -1.251 -0.326 -0.898
C -0.376 -0.252 -2.116
O 0.798 -0.546 -2.148
C -0.614 -1.104 0.259
H 3.296 -0.768 0.661
H 1.969 -0.707 -0.464
H -0.451 -0.026 2.140
H -0.190 2.126 1.169
H 0.711 1.489 -0.202
H -2.283 1.143 0.300
H -1.539 1.858 -1.129
H -2.214 -0.732 -1.212
H -0.863 0.147 -3.024
H -1.385 -1.637 0.813
H 0.092 -1.846 -0.108

Harmonic vibrations (cm^-1): 43, 97, 125, 185, 214, 269, 319, 339, 384, 403, 526, 589, 620, 645, 728, 767, 812, 821, 876, 916, 961, 968, 989, 1006, 1049, 1074, 1117, 1129, 1178, 1187, 1230, 1261, 1307, 1320, 1338, 1343, 1367, 1386, 1392, 1420, 1495, 1501, 1511, 1647, 1754, 1766, 2940, 3050, 3055, 3065, 3080, 3096, 3100, 3123, 3129, 3552, 3713
Zero-point energy: 468 kJ/mol
Entropy at 298.15 K (vibrations below 60 cm^-1 counted as 60): 400.3 J/(mol K)
Rotational constants (GHz): 2.224, 1.071, 0.870

NC(=O)[C@H]1CC[C@@H](CF)C1, C7H12FNO

22
NC(=O)[C@H]1CC[C@@H](CF)C1
N -0.374 2.720 -1.339
C 0.194 1.610 -0.796
O 1.221 1.130 -1.243
C -0.574 0.992 0.354
C -1.561 -0.054 -0.199
C -0.680 -1.275 -0.447
C 0.305 -1.286 0.736
C 1.658 -1.789 0.304
F 2.502 -1.886 1.409
C 0.342 0.167 1.268
H -1.193 3.140 -0.946
H 0.075 3.152 -2.126
H -1.095 1.780 0.900
H -2.300 -0.275 0.573
H -2.092 0.286 -1.088
H -1.253 -2.198 -0.520
H -0.130 -1.145 -1.381
H -0.065 -1.951 1.517
H 1.588 -2.785 -0.137
H 2.113 -1.098 -0.404
H 1.357 0.560 1.278
H -0.037 0.205 2.288

Harmonic vibrations (cm^-1): 40, 62, 108, 124, 154, 224, 241, 303, 366, 406, 435, 546, 572, 608, 734, 749, 792, 846, 872, 920, 939, 973, 1000, 1038, 1046, 1076, 1089, 1130, 1147, 1183, 1211, 1237, 1266, 1288, 1296, 1306, 1329, 1347, 1364, 1385, 1431, 1437, 1488, 1495, 1506, 1523, 1627, 1756, 3043, 3050, 3052, 3055, 3062, 3076, 3099, 3111, 3120, 3125, 3613, 3755
Zero-point energy: 498 kJ/mol
Entropy at 298.15 K (vibrations below 60 cm^-1 counted as 60): 419.2 J/(mol K)
Rotational constants (GHz): 2.299, 0.887, 0.771

NC(=O)[C@H]1CC[C@@H](N)C1, C6H12N2O

21
NC(=O)[C@H]1CC[C@@H](N)C1
N 1.343 0.385 1.809
C 0.700 1.478 1.323
O 0.853 2.595 1.787
C -0.226 1.210 0.151
C 0.552 0.771 -1.117
C -0.278 -0.365 -1.719
C -0.868 -1.075 -0.507
N 0.181 -1.869 0.152
C -1.267 0.087 0.401
H 1.251 -0.507 1.342
H 2.026 0.526 2.530
H -0.734 2.154 -0.026
H 1.539 0.404 -0.843
H 0.690 1.599 -1.809
H 0.305 -1.031 -2.356
H -1.095 0.037 -2.320
H -1.733 -1.686 -0.779
H -0.223 -2.398 0.916
H 0.561 -2.547 -0.497
H -1.320 -0.210 1.449
H -2.256 0.441 0.112

Harmonic vibrations (cm^-1): 49, 126, 183, 246, 272, 293, 372, 388, 416, 448, 554, 630, 704, 754, 774, 789, 848, 859, 913, 939, 966, 1002, 1028, 1035, 1052, 1108, 1125, 1175, 1182, 1227, 1258, 1302, 1312, 1332, 1353, 1358, 1379, 1392, 1402, 1486, 1495, 1511, 1642, 1654, 1753, 3017, 3047, 3061, 3074, 3093, 3101, 3112, 3128, 3482, 3489, 3571, 3698
Zero-point energy: 490 kJ/mol
Entropy at 298.15 K (vibrations below 60 cm^-1 counted as 60): 381.1 J/(mol K)
Rotational constants (GHz): 2.854, 1.250, 1.095

NC(=O)[C@H]1CC[C@@H](c2ccc(N)cc2)C1, C12H16N2O

31
NC(=O)[C@H]1CC[C@@H](c2ccc(N)cc2)C1
N 0.151 3.857 -2.328
C 0.105 2.783 -1.495
O 0.838 2.694 -0.526
C -0.870 1.694 -1.903
C -0.116 0.662 -2.774
C 0.475 -0.296 -1.748
C -0.671 -0.496 -0.747
C -0.234 -1.036 0.588
C -0.649 -2.286 1.035
C -0.234 -2.795 2.261
C 0.617 -2.055 3.077
N 0.992 -2.529 4.342
C 1.037 -0.796 2.638
C 0.619 -0.298 1.414
C -1.360 0.891 -0.682
H -0.463 3.943 -3.113
H 0.817 4.582 -2.138
H -1.694 2.146 -2.457
H 0.627 1.123 -3.425
H -0.836 0.137 -3.405
H 1.320 0.176 -1.245
H 0.816 -1.236 -2.181
H -1.374 -1.209 -1.186
H -1.312 -2.879 0.416
H -0.578 -3.768 2.589
H 0.992 -3.533 4.413
H 1.864 -2.149 4.672
H 1.690 -0.204 3.266
H 0.955 0.682 1.095
H -2.443 0.786 -0.690
H -1.082 1.408 0.234

Harmonic vibrations (cm^-1): 31, 41, 57, 82, 84, 138, 202, 210, 259, 274, 279, 294, 381, 394, 418, 423, 507, 538, 563, 585, 587, 652, 657, 691, 745, 755, 782, 795, 830, 841, 851, 878, 926, 941, 950, 969, 984, 995, 1027, 1035, 1069, 1088, 1098, 1116, 1144, 1171, 1193, 1203, 1221, 1246, 1269, 1290, 1298, 1306, 1311, 1339, 1345, 1349, 1359, 1393, 1430, 1472, 1488, 1493, 1506, 1560, 1626, 1633, 1656, 1674, 1754, 3024, 3040, 3058, 3061, 3075, 3094, 3113, 3126, 3160, 3162, 3176, 3178, 3560, 3613, 3660, 3756
Zero-point energy: 697 kJ/mol
Entropy at 298.15 K (vibrations below 60 cm^-1 counted as 60): 498.6 J/(mol K)
Rotational constants (GHz): 1.519, 0.299, 0.267